Geometry, computed (gas phase, Å, at the energy minimum):

24
C7H14N2S
H 2.0807 1.4050 -1.0634
H -3.1847 0.2275 0.3391
C 0.6079 0.0065 1.0460
H 0.0485 -1.3972 -2.0849
C -1.4660 -1.0658 0.1706
H -1.6632 0.8721 2.1423
N 1.9008 -0.5664 -1.6483
C -1.4592 1.2416 1.1247
C 0.0573 -0.9932 0.0239
S 2.4085 0.1567 0.9641
H -2.0255 0.7461 -0.8765
H 0.4257 1.9791 1.4555
H 0.4170 -0.3955 2.0531
H 2.3310 -1.4652 -1.4665
C 0.4636 -0.6463 -1.4106
N -0.0246 1.3037 0.8516
H 0.0383 0.3171 -1.6921
C -2.1195 0.3131 0.1201
H -1.8677 2.2486 1.0480
H 0.4826 -1.9710 0.2677
H -1.7016 -1.5291 1.1331
C 2.5326 0.4408 -0.8407
H 3.5981 0.4871 -1.0532
H -1.8807 -1.7154 -0.6032

Structure: C1CN[C@@H]2SCNC[C@@H]2C1